## Isomers, calculated (gas phase, 298.15 K)

### C9H15OPS (±0.2 kcal/mol)

isomer	ΔH relative to the lowest isomer listed (kcal/mol)
C=C[C@@H](S/C=C/P(C)C)[C@@H]1CO1	0.0
C=C[C@@H](S/C=C/P(C)C)[C@H]1CO1	0.7
C=C[C@@H](S/C=C\P(C)C)[C@@H]1CO1	0.8
C=C[C@@H](S/C=C\P(C)C)[C@H]1CO1	1.7

### C14H21NOS (±0.7 kcal/mol)

isomer	ΔH relative to the lowest isomer listed (kcal/mol)
CC(C)c1ccnc(OC[C@@H]2CCCSC2)c1	0.0
c1csc(CCC[C@@H]2CCC[C@@H]3OCC[C@H]23)n1	6.7
c1cc(C[C@@H]2OCC[C@@H]3CCCCC[C@H]32)ns1	8.6
O[C@@H](c1cnsc1)[C@@H]1CCCC[C@H]2CCC[C@H]21	8.8

### C13H24N4O3 (±0.3 kcal/mol)

isomer	ΔH relative to the lowest isomer listed (kcal/mol)
O=C(O[C@@]12CNCC[C@H]1CNC2)[C@@H]1CCC[C@H](NO)N1	0.0
O=C(O[C@@]12CNCC[C@@H]1CNC2)[C@H]1CCC[C@H](NO)N1	1.6
O=C(O[C@@]12CNCC[C@@H]1CNC2)[C@@H]1CCC[C@@H](NO)N1	4.8
O=C(O[C@@]12CNCC[C@H]1CNC2)[C@H]1CCC[C@@H](NO)N1	7.0

### C7H10O3S (±0.5 kcal/mol)

isomer	ΔH relative to the lowest isomer listed (kcal/mol)
C=C(C)CC(=O)SCC(=O)O	0.0
COC(=O)C/C=C/C(=O)CS	16.5
CSC(=O)CCC(=O)[C@@H]1CO1	30.4
C=C[C@@H](O)S/C=C\OC(C)=O	30.6
C=C[C@@H](OC/C=C\S)C(=O)O	34.3
C=C/C=C/[C@@H](C=O)S(C)(=O)=O	43.7
C[S@@](=O)C(=O)CC(=O)C1CC1	45.3
CC#CCC(=O)[C@@H](O)[S@](C)=O	62.6

### C11H7F3S (±0.7 kcal/mol)

isomer	ΔH relative to the lowest isomer listed (kcal/mol)
FC(F)(F)c1ccc2cccc(S)c2c1	0.0
FC(F)(F)c1ccc(-c2cccs2)cc1	7.8
FC(F)(F)c1cccc(-c2cccs2)c1	7.9
FC(F)(F)c1cscc1-c1ccccc1	10.1
Fc1ccc(-c2ccc(C(F)F)s2)cc1	20.9
C#CCC(=S)c1ccc(C(F)(F)F)cc1	59.1

### C9H11NO (±0.2 kcal/mol)

isomer	ΔH relative to the lowest isomer listed (kcal/mol)
CC(=O)C/C(=C\C#N)C1CC1	0.0
CC(=O)C/C(=C/C#N)C1CC1	2.1